**Electron affinities of radicals (computed, gas phase, 298.15 K, ±0.5 kcal/mol)**

| radical | anion | electron affinity (kcal/mol) |
| --- | --- | --- |
| COc1cc([O])c(C(C)(C)C)o1 | COc1cc([O-])c(C(C)(C)C)o1 | 35.8 |
| [CH2]S(=O)(=O)CSCO | [CH2-]S(=O)(=O)CSCO | 62.9 |
| CS(=O)(=O)[CH]SCO | CS(=O)(=O)[CH-]SCO | 59.0 |